Geometry and vibrations of C=C[C@H](OC/C=C\CF)c1ccc([N+](=O)[O-])cc1, C13H14FNO3 (computed, gas phase, Å, at the energy minimum)

Harmonic vibrations (cm^-1): 12, 17, 40, 54, 70, 79, 96, 114, 119, 204, 219, 244, 264, 288, 304, 352, 373, 392, 416, 440, 484, 523, 526, 531, 606, 638, 668, 696, 726, 745, 763, 844, 853, 869, 894, 944, 967, 969, 987, 997, 1002, 1006, 1016, 1024, 1034, 1035, 1048, 1117, 1127, 1134, 1159, 1163, 1196, 1226, 1261, 1281, 1304, 1309, 1327, 1328, 1346, 1368, 1375, 1387, 1407, 1440, 1454, 1463, 1500, 1523, 1534, 1583, 1650, 1655, 1685, 1717, 3008, 3055, 3070, 3106, 3134, 3139, 3155, 3158, 3175, 3185, 3223, 3235, 3235, 3236
Zero-point energy: 661.7 kJ/mol
Entropy at 298.15 K (vibrations below 60 cm^-1 counted as 60): 562.9 J/(mol K)
Rotational constants (GHz): 1.024, 0.164, 0.154

32
C=C[C@H](OC/C=C\CF)c1ccc([N+](=O)[O-])cc1 C13H14FNO3
N -2.02 3.30 -3.83
H -1.13 -2.16 3.79
C 0.30 -0.26 0.02
C 0.35 -2.55 0.64
H 0.27 -3.52 0.16
C -0.93 2.90 -1.67
O 0.03 -1.60 -0.37
F 1.06 -0.73 4.26
O -2.48 2.82 -4.86
H -0.97 3.96 -1.49
C 1.04 -1.98 3.63
H -1.65 -2.60 1.51
H 2.34 -0.19 -0.80
H -1.82 0.67 -4.07
C -0.32 -2.21 3.07
H 1.82 0.58 2.14
C -0.85 0.16 -2.20
C 2.38 0.41 1.22
C 1.78 -0.01 0.11
C -1.44 2.38 -2.85
C -0.37 2.02 -0.75
C -0.61 -2.46 1.79
H 1.28 -2.72 4.40
C -0.33 0.65 -1.01
H 1.82 -1.98 2.88
H 3.44 0.60 1.25
H 0.04 2.40 0.17
H -0.16 -0.06 0.99
H 1.39 -2.42 0.96
O -2.02 4.49 -3.56
C -1.41 1.03 -3.14
H -0.83 -0.90 -2.40